Distorted molecules: calculated forces (hartree/bohr, ±0.00018) and positions (bohr); atoms in the order of the SMILES, hydrogens last

**N#CC[C@@H]1C[C@@H]1/C=C/OC(F)(F)F**

Energy above the relaxed shape: 0.0057 hartree

{"atoms": ["N", "C", "C", "C", "C", "C", "C", "C", "O", "C", "F", "F", "F", "H", "H", "H", "H", "H", "H", "H", "H"],
 "forces": [[0.0003, 0.0004, -0.0003], [-0.0004, -0.0003, 0.0003], [0.0005, -0.0001, 0.0005], [-0.0002, 0.0014, 0.0], [0.0, 0.0, 0.0005], [-0.0073, 0.0562, 0.0452], [-0.0003, 0.0016, 0.0007], [-0.0002, -0.0007, 0.0002], [0.0, -0.0001, 0.0], [-0.0003, 0.0004, -0.0004], [0.0003, -0.0001, 0.0001], [0.0, 0.0, 0.0001], [0.0, 0.0, 0.0002], [-0.0001, -0.0001, -0.0001], [-0.0002, 0.0, -0.0002], [0.0001, -0.0004, -0.0001], [-0.0001, -0.0001, 0.0001], [0.0, 0.0, 0.0001], [0.0081, -0.0582, -0.0468], [-0.0002, -0.0001, -0.0001], [0.0002, 0.0, 0.0]],
 "positions": [[-0.26, -4.657, 5.832], [0.908, -3.118, 4.809], [2.385, -1.215, 3.444], [3.25, -2.197, 0.911], [3.666, -0.351, -1.204], [1.461, -2.146, -1.312], [-1.173, -1.257, -1.009], [-1.914, 1.045, -1.668], [-4.42, 1.743, -1.347], [-4.979, 4.135, -2.0], [-7.402, 4.506, -1.584], [-3.658, 5.82, -0.663], [-4.494, 4.597, -4.433], [3.997, -0.676, 4.608], [1.207, 0.457, 3.204], [4.505, -3.804, 1.003], [5.226, -0.669, -2.478], [3.276, 1.612, -0.8], [1.654, -3.604, -2.483], [-2.554, -2.556, -0.236], [-0.695, 2.462, -2.486]]}

**CC#C[C@@H]1O[C@@H]1[SiH3]**

Energy above the relaxed shape: 0.1200 hartree

{"atoms": ["C", "C", "C", "C", "O", "C", "Si", "H", "H", "H", "H", "H", "H", "H", "H"],
 "forces": [[-0.0838, 0.0436, -0.0825], [0.0748, 0.1604, 0.1043], [-0.0778, -0.1353, -0.051], [0.0597, 0.0292, -0.0415], [0.0637, -0.0341, -0.0075], [-0.065, -0.0164, 0.0742], [-0.0254, -0.0217, -0.0579], [-0.0091, -0.0189, 0.0143], [0.0643, -0.0444, 0.0352], [0.014, 0.0069, -0.0028], [-0.0298, 0.0059, -0.0295], [-0.0036, 0.0079, 0.0062], [0.0042, -0.0086, 0.0126], [0.0253, 0.0249, 0.0157], [-0.0115, 0.0006, 0.0102]],
 "positions": [[-1.684, -5.612, 0.524], [-1.278, -2.932, 0.683], [-0.419, -0.706, 1.659], [-0.184, 1.892, 2.608], [-1.692, 3.995, 1.722], [1.357, 3.624, 0.508], [1.709, 2.843, -2.789], [-1.692, -5.661, -1.616], [-0.507, -6.996, 0.978], [-3.632, -6.15, 1.122], [0.853, 1.942, 4.536], [2.626, 4.964, 1.357], [4.127, 1.661, -3.475], [-0.481, 1.027, -3.875], [2.092, 5.065, -4.513]]}

**C=CCC[SiH2]C(N)=O**

Energy above the relaxed shape: 0.2533 hartree

{"atoms": ["C", "C", "C", "C", "Si", "C", "N", "O", "H", "H", "H", "H", "H", "H", "H", "H", "H", "H", "H"],
 "forces": [[0.1329, 0.0232, 0.0976], [-0.0754, 0.1111, -0.0475], [0.0647, 0.2049, 0.0564], [-0.1513, 0.011, -0.0185], [0.018, -0.0679, -0.0654], [-0.0136, -0.1868, -0.0845], [0.1981, 0.0912, 0.0633], [-0.0915, 0.2841, 0.1192], [-0.0108, -0.0956, -0.026], [-0.04, -0.0055, -0.0354], [-0.0075, -0.033, 0.0092], [-0.0116, -0.1684, -0.039], [-0.0172, -0.019, -0.0212], [0.0555, 0.0153, 0.0332], [0.0176, -0.0362, 0.0119], [-0.0099, 0.0069, -0.0053], [-0.0102, 0.0161, 0.0099], [0.0189, -0.0966, -0.0079], [-0.0668, -0.0547, -0.05]],
 "positions": [[0.344, -2.142, 3.546], [-1.278, -0.503, 3.068], [-3.573, -0.924, 1.252], [-2.647, 0.708, -1.118], [0.12, 0.137, -2.808], [2.709, 1.971, -1.646], [4.782, 0.953, -1.35], [2.023, 3.704, -0.737], [0.409, -3.947, 3.176], [2.115, -1.646, 4.893], [-0.876, 1.608, 3.332], [-3.304, -2.604, 0.845], [-5.002, 0.008, 2.421], [-4.488, 0.08, -2.699], [-3.211, 2.84, -1.126], [0.052, 0.782, -5.498], [0.941, -2.68, -3.104], [5.184, -0.738, -1.337], [6.488, 2.394, 0.007]]}

**C#CCC1=C[C@@H](CC#N)C1**

Energy above the relaxed shape: 0.3691 hartree

{"atoms": ["C", "C", "C", "C", "C", "C", "C", "C", "N", "C", "H", "H", "H", "H", "H", "H", "H", "H", "H"],
 "forces": [[-0.0154, 0.1267, -0.0584], [-0.0131, 0.0392, -0.009], [-0.1294, -0.0763, 0.0752], [0.1992, 0.1509, -0.0772], [-0.0991, -0.2599, -0.089], [-0.0405, -0.0747, 0.0483], [-0.1321, 0.1393, -0.2937], [0.1812, 0.3331, 0.0146], [-0.0947, -0.1949, -0.0067], [0.1001, 0.1634, 0.1636], [0.011, -0.1296, 0.0575], [0.0409, -0.0075, 0.0337], [0.0056, -0.0027, -0.0193], [0.0063, 0.1443, 0.0774], [0.0322, -0.0106, -0.0033], [0.0233, -0.1813, 0.3146], [0.0293, -0.0587, -0.0647], [-0.1535, -0.0283, -0.1842], [0.0487, -0.0723, 0.0209]],
 "positions": [[-2.579, -4.961, 4.02], [-3.232, -2.976, 3.107], [-3.704, -0.239, 2.062], [-1.987, 0.176, 0.277], [-0.02, 2.62, 0.151], [1.142, 1.591, -2.273], [3.905, 0.6, -1.632], [5.142, 2.737, -1.488], [6.244, 4.995, -1.398], [-0.672, -1.241, -1.941], [-2.54, -6.574, 4.743], [-5.767, -0.174, 0.97], [-3.85, 1.003, 3.753], [0.026, 4.16, 0.992], [0.379, 2.695, -3.88], [4.124, -0.078, -0.224], [4.589, -0.196, -3.177], [-1.811, -1.372, -3.166], [0.178, -2.802, -1.393]]}